**Computed bonds broken and formed (isolated molecules, 298.15 K, bond dissociation enthalpies in kJ/mol, ±2 kJ/mol)**

NCOC(=O)C(N)CO + hydrogen peroxide, OO -> NCOC(=O)O + NC(O)CO
Broken: C-C in NCOC(=O)C(N)CO 362.1, O-O in hydrogen peroxide, OO 209.5
Formed: C-O in NCOC(=O)O 464.0, C-O in NC(O)CO 397.5
ΔH = 571.6 - 861.5 = -289.9 kJ/mol